Reaction enthalpies from bond strengths, calculated (gas phase, 298.15 K, bond dissociation enthalpies in kJ/mol, ±2 kJ/mol)

NCc1cccc2cc(Cl)[nH]c12 + CCl (chloromethane) → C (methane) + NCc1c(Cl)ccc2cc(Cl)[nH]c12: ΔH -20.5 kJ/mol
  broken: H-C in NCc1cccc2cc(Cl)[nH]c12 473.0, C-Cl in CCl (chloromethane) 349.7
  formed: H-C in C (methane) 438.0, C-Cl in NCc1c(Cl)ccc2cc(Cl)[nH]c12 405.2

NCc1cccc2cc(F)[nH]c12 + Cl (hydrogen chloride) → NCCl + Fc1cc2ccccc2[nH]1: ΔH 32.3 kJ/mol
  broken: C-C in NCc1cccc2cc(F)[nH]c12 419.6, Cl-H in Cl (hydrogen chloride) 431.1
  formed: C-Cl in NCCl 342.8, C-H in Fc1cc2ccccc2[nH]1 475.6

NCc1cccc2cc([N+](=O)[O-])[nH]c12 + CCl (chloromethane) → C (methane) + NCc1cc(Cl)cc2cc([N+](=O)[O-])[nH]c12: ΔH -19.9 kJ/mol
  broken: H-C in NCc1cccc2cc([N+](=O)[O-])[nH]c12 473.9, C-Cl in CCl (chloromethane) 349.7
  formed: H-C in C (methane) 438.0, C-Cl in NCc1cc(Cl)cc2cc([N+](=O)[O-])[nH]c12 405.5

Nc1cc2cccc(C(=O)O)c2[nH]1 + [H][H] (hydrogen) → O=C(O)c1cccc2cc[nH]c12 + N (ammonia): ΔH -50.9 kJ/mol
  broken: C-N in Nc1cc2cccc(C(=O)O)c2[nH]1 461.7, H-H in [H][H] (hydrogen) 435.4
  formed: C-H in O=C(O)c1cccc2cc[nH]c12 499.4, N-H in N (ammonia) 448.6